A relaxed molecule, calculated positions (Å). Atoms in the order of the SMILES, hydrogens last

{"atoms": ["N", "C", "C", "C", "C", "C", "C", "C", "C", "O", "C", "C", "H", "H", "H", "H", "H", "H", "H", "H", "H", "H", "H"],
 "positions": [[-1.347, 1.29, 3.235], [-0.364, 0.749, 2.284], [-0.855, -0.584, 1.808], [-1.006, -0.911, 0.525], [-0.691, 0.013, -0.613], [0.319, -0.601, -1.53], [1.226, -1.599, -1.392], [1.934, -1.675, -2.637], [1.4, -0.717, -3.43], [0.41, -0.049, -2.774], [-0.224, 1.363, -0.142], [-0.061, 1.676, 1.143], [-0.996, 2.143, 3.651], [-2.191, 1.538, 2.73], [0.551, 0.59, 2.863], [-1.12, -1.291, 2.583], [-1.374, -1.895, 0.26], [-1.602, 0.154, -1.208], [1.374, -2.2, -0.512], [2.726, -2.351, -2.901], [1.594, -0.398, -4.437], [0.002, 2.089, -0.914], [0.294, 2.666, 1.409]]}

Bonds of each atom but hydrogen, with their lengths:
N1: C2 1.471, H13 1.012, H14 1.014
C2: N1 1.471, C3 1.498, C12 1.501, H15 1.094
C3: C2 1.498, C4 1.333, H16 1.082
C4: C3 1.333, C5 1.499, H17 1.083
C5: C4 1.499, C6 1.496, C11 1.504, H18 1.097
C6: C5 1.496, C7 1.356, O10 1.364
C7: C6 1.356, C8 1.434, H19 1.076
C8: C7 1.434, C9 1.353, H20 1.074
C9: C8 1.353, O10 1.363, H21 1.074
O10: C6 1.364, C9 1.363
C11: C5 1.504, C12 1.333, H22 1.084
C12: C2 1.501, C11 1.333, H23 1.085

Double bonds: C3=C4, C11=C12
Aromatic bonds: C6:C7, C6:O10, C7:C8, C8:C9, C9:O10

SMILES: N[C@H]1C=C[C@H](c2ccco2)C=C1